Calculated vibrations (gas phase, harmonic):

**CN[C@H]1CN[C@H]2[C@H](CCO[C@@H]2OC)C1, C10H20N2O2**

Harmonic vibrations (cm^-1): 50, 89, 98, 113, 136, 162, 205, 210, 244, 274, 289, 308, 362, 368, 419, 451, 457, 499, 528, 562, 568, 622, 654, 772, 804, 838, 884, 896, 924, 957, 994, 1004, 1030, 1041, 1050, 1074, 1097, 1102, 1130, 1135, 1143, 1160, 1174, 1177, 1186, 1188, 1200, 1238, 1243, 1261, 1277, 1285, 1310, 1322, 1325, 1355, 1359, 1373, 1383, 1396, 1404, 1411, 1424, 1437, 1459, 1468, 1478, 1482, 1483, 1497, 1499, 1506, 1511, 1519, 1522, 1527, 2938, 2944, 2958, 2966, 2984, 2987, 3016, 3031, 3035, 3050, 3083, 3083, 3087, 3090, 3098, 3112, 3128, 3149, 3517, 3571
Zero-point energy: 193.3 kcal/mol
Entropy at 298.15 K (vibrations below 60 cm^-1 counted as 60): 479.6 J/(mol K)
Rotational constants (GHz): 1.349, 0.420, 0.344

**CN[C@H]1CN[C@@H]2[C@@H](CCO[C@H]2OC)C1, C10H20N2O2**

Harmonic vibrations (cm^-1): 52, 82, 102, 106, 159, 173, 193, 206, 226, 271, 286, 328, 349, 391, 408, 441, 466, 488, 502, 542, 546, 623, 654, 784, 798, 864, 890, 912, 925, 952, 993, 999, 1015, 1044, 1055, 1062, 1072, 1103, 1131, 1134, 1159, 1165, 1179, 1186, 1188, 1192, 1204, 1223, 1247, 1266, 1273, 1288, 1296, 1307, 1324, 1348, 1366, 1380, 1388, 1392, 1409, 1416, 1421, 1434, 1462, 1480, 1482, 1487, 1496, 1498, 1506, 1512, 1513, 1519, 1522, 1530, 2936, 2938, 2972, 2973, 2994, 3014, 3017, 3031, 3040, 3050, 3068, 3081, 3083, 3090, 3100, 3111, 3127, 3151, 3520, 3542
Zero-point energy: 193.3 kcal/mol
Entropy at 298.15 K (vibrations below 60 cm^-1 counted as 60): 480.3 J/(mol K)
Rotational constants (GHz): 1.098, 0.465, 0.379